Conformers, calculated (isolated molecules, atoms numbered as in the SMILES, hydrogens last, machine-learned potential, ±0.1 kcal/mol)

FC(F)O[C@@H](Sc1ccccn1)C1CCCCCC1:

| conformer | shape | energy above the lowest (kcal/mol) |
| --- | --- | --- |
| 1 | F1-C2-O4-C5 -168°; C2-O4-C5-S6 79°; O4-C5-S6-C7 -105°; C5-S6-C7-C8 -164°; O4-C5-C13-C14 -57° | 0.00 |
| 2 | F1-C2-O4-C5 75°; C2-O4-C5-S6 79°; O4-C5-S6-C7 -101°; C5-S6-C7-C8 -172°; O4-C5-C13-C14 63° | 0.04 |
| 3 | F1-C2-O4-C5 73°; C2-O4-C5-S6 131°; O4-C5-S6-C7 -78°; C5-S6-C7-C8 179°; O4-C5-C13-C14 174° | 0.41 |
| 4 | F1-C2-O4-C5 76°; C2-O4-C5-S6 78°; O4-C5-S6-C7 -106°; C5-S6-C7-C8 -166°; O4-C5-C13-C14 50° | 0.80 |
| 5 | F1-C2-O4-C5 -57°; C2-O4-C5-S6 100°; O4-C5-S6-C7 -110°; C5-S6-C7-C8 163°; O4-C5-C13-C14 53° | 1.64 |

Cc1ccc(/N=C/C=C/CF)cc1:

| conformer | shape | energy above the lowest (kcal/mol) |
| --- | --- | --- |
| 1 | C4-C5-N6-C7 139°; N6-C7-C8-C9 179°; C8-C9-C10-F11 0° | 0.00 |
| 2 | C4-C5-N6-C7 -140°; N6-C7-C8-C9 4°; C8-C9-C10-F11 0° | 1.84 |
| 3 | C4-C5-N6-C7 -41°; N6-C7-C8-C9 -11°; C8-C9-C10-F11 125° | 2.63 |

FC(F)(F)O[C@@H]1O[C@H]1C(F)(F)F:

| conformer | shape | energy above the lowest (kcal/mol) |
| --- | --- | --- |
| 1 | F1-C2-O5-C6 58°; C2-O5-C6-O7 -95°; O7-C8-C9-F10 167° | 0.00 |
| 2 | F1-C2-O5-C6 -179°; C2-O5-C6-O7 171°; O7-C8-C9-F10 47° | 1.23 |

C/[N+]([O-])=C\C(=O)O:

| conformer | shape | energy above the lowest (kcal/mol) |
| --- | --- | --- |
| 1 | N2-C4-C5-O6 0°; C4-C5-O7-H12 -180° | 0.00 |
| 2 | N2-C4-C5-O6 0°; C4-C5-O7-H12 0° | 5.28 |

NCC(=O)NCc1cccs1:

| conformer | shape | energy above the lowest (kcal/mol) |
| --- | --- | --- |
| 1 | H12-N1-C2-C3 155°; N1-C2-C3-O4 170°; C2-C3-N5-C6 -171°; C3-N5-C6-C7 82°; N5-C6-C7-C8 -81° | 0.00 |
| 2 | H12-N1-C2-C3 154°; N1-C2-C3-O4 164°; C2-C3-N5-C6 177°; C3-N5-C6-C7 -83°; N5-C6-C7-C8 83° | 0.03 |
| 3 | H12-N1-C2-C3 86°; N1-C2-C3-O4 -167°; C2-C3-N5-C6 -179°; C3-N5-C6-C7 130°; N5-C6-C7-C8 132° | 0.21 |
| 4 | H12-N1-C2-C3 -155°; N1-C2-C3-O4 -168°; C2-C3-N5-C6 176°; C3-N5-C6-C7 -156°; N5-C6-C7-C8 97° | 1.06 |
| 5 | H12-N1-C2-C3 -53°; N1-C2-C3-O4 11°; C2-C3-N5-C6 -170°; C3-N5-C6-C7 80°; N5-C6-C7-C8 -82° | 1.91 |

O=[N+]([O-])[C@@H]1N[C@@H](Cl)[C@H]2NCC[C@]2(O)S1:

| conformer | shape | energy above the lowest (kcal/mol) |
| --- | --- | --- |
| 1 | O1-N2-C4-N5 -161°; C11-C12-O13-H24 173° | 0.00 |
| 2 | O1-N2-C4-N5 143°; C11-C12-O13-H24 149°; N2 on C4 equatorial; Cl7 on C6 axial; N9 on C8 equatorial; C11 on C12 equatorial; O13 on C12 axial | 0.65 |
| 3 | O1-N2-C4-N5 144°; C11-C12-O13-H24 -66°; N2 on C4 equatorial; Cl7 on C6 axial; N9 on C8 equatorial; C11 on C12 equatorial; O13 on C12 axial | 1.38 |
| 4 | O1-N2-C4-N5 37°; C11-C12-O13-H24 81°; N2 on C4 equatorial; Cl7 on C6 axial; N9 on C8 equatorial; C11 on C12 equatorial; O13 on C12 axial; hydrogen bond O13-H···N9 2.26 Å | 4.19 |